# Computed electron affinities of radicals (gas phase, 298.15 K, ±2 kJ/mol)

radical: anion, electron affinity (kJ/mol)
[O]C(=O)C=Cc1cccs1: O=C([O-])C=Cc1cccs1, 343.6
[C]#CC=CC(=O)OCC#N: [C-]#CC=CC(=O)OCC#N, 383.3
C#CC=CC(=O)O[CH]C#N: C#CC=CC(=O)O[CH-]C#N, 195.3
[C]#CC=CC(=O)OCC1CO1: [C-]#CC=CC(=O)OCC1CO1, 358.7
[C]#CC=CC(=O)OCCC(C)=O: [C-]#CC=CC(=O)OCCC(C)=O, 359.7
C#CC=CC(=O)OC[CH]C(C)=O: C#CC=CC(=O)OC[CH-]C(C)=O, 223.4
C#CC=CC(=O)OCCC([CH2])=O: C#CC=CC(=O)OCCC([CH2-])=O, 208.4
[C]#CC=CC(=O)OCCC=C: [C-]#CC=CC(=O)OCCC=C, 349.0
[C]#CC=CC(=O)OCc1ccc(Cl)cc1: [C-]#CC=CC(=O)OCc1ccc(Cl)cc1, 356.7
[C]#CCC=CC(=O)OCC(C)=O: [C-]#CCC=CC(=O)OCC(C)=O, 324.3
C#CCC=CC(=O)O[CH]C(C)=O: C#CCC=CC(=O)O[CH-]C(C)=O, 200.1
C#CCC=CC(=O)OCC([CH2])=O: C#CCC=CC(=O)OCC([CH2-])=O, 213.4
[C]#CCC=CC(=O)OCC1CO1: [C-]#CCC=CC(=O)OCC1CO1, 316.2